**Bonds broken and formed (calculated, gas phase, 298.15 K, bond dissociation enthalpies in kcal/mol, ±0.5 kcal/mol)**

C#CC=C(C)CC=C + hydrogen, [H][H] -> C#CC=C(C)C + ethylene, C=C; broken C-C in C#CC=C(C)CC=C 82.9, H-H in hydrogen, [H][H] 104.1; formed C-H in C#CC=C(C)C 84.5, C-H in ethylene, C=C 110.5; ΔH 187.0 - 195.0 = -8.0 kcal/mol

CCc1coc(CN)n1 + hydrogen sulfide, S -> CCc1coc(S)n1 + methylamine, CN; broken C-C in CCc1coc(CN)n1 104.6, S-H in hydrogen sulfide, S 90.9; formed C-S in CCc1coc(S)n1 93.5, C-H in methylamine, CN 92.7; ΔH 195.5 - 186.2 = 9.3 kcal/mol

O=Cc1nccs1 + methane, C -> CC(=O)c1nccs1 + hydrogen, [H][H]; broken C-H in O=Cc1nccs1 92.7, C-H in methane, C 104.7; formed C-C in CC(=O)c1nccs1 88.8, H-H in hydrogen, [H][H] 104.1; ΔH 197.4 - 192.9 = 4.5 kcal/mol